Computed positions (Å) and forces (eV/Å, ±0.009), distorted molecules. Atoms in the order of the SMILES, hydrogens last

O=[N+]([O-])c1ccc(/C=C\C=N\Cl)cc1

Energy above the relaxed shape: 1.714 eV

| atom | x (Å) | y (Å) | z (Å) | Fx (eV/Å) | Fy (eV/Å) | Fz (eV/Å) |
| --- | --- | --- | --- | --- | --- | --- |
| O1 | 3.100 | -2.537 | -2.207 | 1.057 | 0.737 | -0.680 |
| N2 | 2.270 | -2.689 | -1.346 | -0.861 | 1.386 | -0.477 |
| O3 | 1.902 | -3.757 | -0.966 | -0.708 | -1.846 | 1.180 |
| C4 | 1.560 | -1.489 | -0.818 | -0.124 | -1.787 | 0.623 |
| C5 | 0.603 | -1.653 | 0.157 | 0.695 | -2.684 | -0.344 |
| C6 | -0.010 | -0.543 | 0.662 | -1.116 | -0.171 | 1.475 |
| C7 | 0.296 | 0.710 | 0.271 | 2.235 | 0.129 | -2.362 |
| C8 | -0.329 | 1.919 | 0.770 | 6.161 | 0.959 | -0.609 |
| C9 | -1.549 | 2.164 | 1.012 | -4.254 | -2.281 | 0.029 |
| C10 | -2.624 | 1.201 | 0.764 | 0.692 | -0.379 | -0.539 |
| N11 | -3.792 | 1.438 | 1.187 | -0.668 | 0.881 | 0.559 |
| Cl12 | -4.961 | 0.294 | 0.708 | -0.161 | -0.313 | -0.047 |
| C13 | 1.391 | 0.756 | -0.734 | -5.377 | 11.044 | 3.323 |
| C14 | 1.907 | -0.240 | -1.266 | 6.281 | -5.620 | -5.162 |
| H15 | 0.357 | -2.677 | 0.546 | 0.339 | 1.247 | -0.556 |
| H16 | -0.689 | -0.684 | 1.470 | -0.602 | -0.092 | 0.393 |
| H17 | 0.433 | 2.745 | 0.944 | -1.072 | -0.948 | -0.199 |
| H18 | -1.887 | 3.016 | 1.433 | -0.731 | 2.861 | 1.182 |
| H19 | -2.426 | 0.314 | 0.184 | 0.198 | -0.230 | -0.243 |
| H20 | 1.560 | 1.887 | -1.134 | 0.064 | -2.852 | 0.979 |
| H21 | 2.792 | -0.184 | -2.037 | -2.048 | -0.042 | 1.477 |

C[S@@](=O)[C@@H]1CC[C@@H](C2CC2)C1

Energy above the relaxed shape: 0.451 eV

| atom | x (Å) | y (Å) | z (Å) | Fx (eV/Å) | Fy (eV/Å) | Fz (eV/Å) |
| --- | --- | --- | --- | --- | --- | --- |
| C1 | -3.906 | -0.584 | -0.010 | 1.174 | -0.008 | 1.436 |
| S2 | -2.622 | 0.620 | -0.403 | -0.037 | -0.187 | -1.031 |
| O3 | -2.245 | 1.314 | 0.837 | -0.001 | 0.297 | 0.783 |
| C4 | -1.288 | -0.560 | -0.741 | -0.987 | -1.316 | -1.355 |
| C5 | -0.936 | -1.385 | 0.502 | 0.824 | 0.079 | -0.043 |
| C6 | 0.591 | -1.230 | 0.602 | 0.781 | -1.149 | 0.191 |
| C7 | 0.888 | 0.160 | 0.083 | -0.215 | -0.438 | -1.410 |
| C8 | 2.344 | 0.453 | -0.254 | -0.906 | 0.319 | 0.862 |
| C9 | 3.212 | 0.977 | 0.859 | -1.706 | 0.874 | 0.313 |
| C10 | 2.777 | 1.888 | -0.307 | -2.951 | -0.357 | 3.043 |
| C11 | -0.035 | 0.168 | -1.196 | 0.320 | 2.380 | 1.416 |
| H12 | -3.548 | -1.187 | 0.843 | -0.098 | 0.112 | -0.410 |
| H13 | -4.114 | -1.199 | -0.852 | -0.303 | -0.357 | -0.697 |
| H14 | -4.740 | -0.020 | 0.348 | -0.663 | 0.333 | -0.104 |
| H15 | -1.685 | -1.222 | -1.569 | 0.280 | 0.708 | 0.789 |
| H16 | -1.371 | -0.923 | 1.381 | -0.184 | 0.078 | 0.199 |
| H17 | -1.266 | -2.422 | 0.442 | 0.027 | 0.104 | -0.025 |
| H18 | 1.120 | -1.953 | -0.056 | -0.420 | 0.208 | 0.224 |
| H19 | 0.980 | -1.428 | 1.612 | -0.192 | 0.199 | -0.202 |
| H20 | 0.469 | 0.846 | 0.804 | 0.109 | 0.629 | 0.151 |
| H21 | 2.789 | -0.235 | -0.944 | 0.197 | -0.259 | -0.294 |
| H22 | 2.713 | 1.145 | 1.845 | 0.598 | -0.206 | -1.052 |
| H23 | 4.220 | 0.671 | 0.892 | 0.923 | -0.204 | 0.063 |
| H24 | 3.489 | 2.209 | -0.939 | 2.288 | 0.803 | -2.158 |
| H25 | 1.992 | 2.660 | -0.074 | 0.904 | -0.981 | -0.232 |
| H26 | -0.241 | 1.244 | -1.490 | 0.164 | -1.233 | 0.091 |
| H27 | 0.497 | -0.311 | -1.992 | 0.072 | -0.429 | -0.548 |